## Reaction enthalpies from bond strengths (calculated, gas phase, 298.15 K, bond dissociation enthalpies in kcal/mol, machine-learned potential, ±0.5 kcal/mol)

COC(=O)C1NC(=O)C1C=O + Cl → COC(=O)C1NC(=O)C1(Cl)C=O + [H][H]: ΔH 18.7 kcal/mol
  broken: C-H in COC(=O)C1NC(=O)C1C=O 95.2, Cl-H in Cl 103.0
  formed: C-Cl in COC(=O)C1NC(=O)C1(Cl)C=O 75.4, H-H in [H][H] 104.1